# Computed conformers (gas phase, atoms numbered as in the SMILES, hydrogens last, ±0.4 kJ/mol)

## c1csc(C2CCCC2)c1

conformer,shape,ΔE (kJ/mol)
1,S3-C4-C5-C6 58°,0.0
2,S3-C4-C5-C6 -55°,1.3
3,S3-C4-C5-C6 -103°,2.7
4,S3-C4-C5-C6 -114°,4.5

## Br[C@@H]1CC[C@@H](C2CCC2)CC1

conformer,shape,ΔE (kJ/mol)
1,C4-C5-C6-C7 -171°; Br1 on C2 equatorial; C6 on C5 equatorial,0.0
2,C4-C5-C6-C7 56°; Br1 on C2 equatorial; C6 on C5 equatorial,6.8
3,C4-C5-C6-C7 50°; Br1 on C2 equatorial; C6 on C5 equatorial,9.6
4,C4-C5-C6-C7 -63°,27.0
5,C4-C5-C6-C7 -67°,28.3

## Br[C@@H]1CC[C@H](Cc2ccccc2)CC1

conformer,shape,ΔE (kJ/mol)
1,C4-C5-C6-C7 172°; C5-C6-C7-C8 -73°; Br1 on C2 axial; C6 on C5 equatorial,0.0
2,C4-C5-C6-C7 -63°; C5-C6-C7-C8 -90°; Br1 on C2 axial; C6 on C5 equatorial,3.6
3,C4-C5-C6-C7 174°; C5-C6-C7-C8 -73°; Br1 on C2 equatorial; C6 on C5 axial,4.7
4,C4-C5-C6-C7 -65°; C5-C6-C7-C8 -91°; Br1 on C2 equatorial; C6 on C5 axial,19.2
5,C4-C5-C6-C7 -65°; C5-C6-C7-C8 -180°; Br1 on C2 axial; C6 on C5 equatorial,19.2

## Br[C@@H]1CC[C@@H](Cc2ccccc2)CC1

conformer,shape,ΔE (kJ/mol)
1,C4-C5-C6-C7 -63°; C5-C6-C7-C8 -73°; Br1 on C2 equatorial; C6 on C5 equatorial,0.0
2,C4-C5-C6-C7 62°; C5-C6-C7-C8 -90°; Br1 on C2 equatorial; C6 on C5 equatorial,2.6
3,C4-C5-C6-C7 -178°; C5-C6-C7-C8 -103°,27.0
4,C4-C5-C6-C7 -66°; C5-C6-C7-C8 -68°,27.2
5,C4-C5-C6-C7 -65°; C5-C6-C7-C8 -72°,27.4

## Br[C@@H]1CC[C@@H](Oc2ccccc2)CC1

conformer,shape,ΔE (kJ/mol)
1,C4-C5-O6-C7 -74°; C5-O6-C7-C8 -7°; Br1 on C2 axial; O6 on C5 axial,0.0
2,C4-C5-O6-C7 -162°; C5-O6-C7-C8 -177°; Br1 on C2 equatorial; O6 on C5 equatorial,2.9

## C#C[C@@H]1CC[C@H](B(O)O)CC1

conformer,shape,ΔE (kJ/mol)
1,C5-C6-B7-O8 30°; C6-B7-O8-H19 177°; C6-B7-O9-H20 3°; C2 on C3 equatorial; B7 on C6 axial,0.0
2,C5-C6-B7-O8 -155°; C6-B7-O8-H19 -177°; C6-B7-O9-H20 177°; C2 on C3 equatorial; B7 on C6 axial,10.2
3,C5-C6-B7-O8 24°; C6-B7-O8-H19 -4°; C6-B7-O9-H20 3°; C2 on C3 equatorial; B7 on C6 axial,10.6